# Conformers of C[S@@](=O)C[C@@H](Br)c1ccc(F)cc1 (calculated, gas phase, atoms numbered as in the SMILES, hydrogens last, from a machine-learned potential, ±0.1 kcal/mol)

| conformer | shape | relative energy (kcal/mol) |
| --- | --- | --- |
| 1 | C1-S2-C4-C5 -166°; S2-C4-C5-Br6 175°; C4-C5-C7-C8 111° | 0.00 |
| 2 | C1-S2-C4-C5 91°; S2-C4-C5-Br6 168°; C4-C5-C7-C8 114° | 2.13 |
| 3 | C1-S2-C4-C5 -70°; S2-C4-C5-Br6 97°; C4-C5-C7-C8 125° | 2.19 |
| 4 | C1-S2-C4-C5 -80°; S2-C4-C5-Br6 145°; C4-C5-C7-C8 115° | 3.19 |
| 5 | C1-S2-C4-C5 170°; S2-C4-C5-Br6 -62°; C4-C5-C7-C8 105° | 4.29 |